Conformers, calculated (isolated molecules, atoms numbered as in the SMILES, hydrogens last, from a machine-learned potential, ±0.4 kJ/mol)

CS[C@@H]1CC[C@@H]([Si](C)(C)CC(F)F)[C@@](O)(S(N)(=O)=O)C1:

conformer: shape, energy above the lowest (kJ/mol)
1: C1-S2-C3-C4 -69°; C5-C6-Si7-C8 176°; C6-Si7-C10-C11 141°; Si7-C10-C11-F12 59°; C6-C14-O15-H39 54°; S2 on C3 equatorial; Si7 on C6 equatorial; O15 on C14 equatorial; S16 on C14 axial, 0.0
2: C1-S2-C3-C4 -69°; C5-C6-Si7-C8 171°; C6-Si7-C10-C11 144°; Si7-C10-C11-F12 60°; C6-C14-O15-H39 -173°; S2 on C3 equatorial; Si7 on C6 equatorial; O15 on C14 equatorial; S16 on C14 axial, 4.8
3: C1-S2-C3-C4 61°; C5-C6-Si7-C8 168°; C6-Si7-C10-C11 154°; Si7-C10-C11-F12 58°; C6-C14-O15-H39 -175°; S2 on C3 equatorial; Si7 on C6 equatorial; O15 on C14 equatorial; S16 on C14 axial, 6.8
4: C1-S2-C3-C4 64°; C5-C6-Si7-C8 177°; C6-Si7-C10-C11 -157°; Si7-C10-C11-F12 -56°; C6-C14-O15-H39 58°; S2 on C3 equatorial; Si7 on C6 equatorial; O15 on C14 equatorial; S16 on C14 axial, 7.1
5: C1-S2-C3-C4 64°; C5-C6-Si7-C8 38°; C6-Si7-C10-C11 51°; Si7-C10-C11-F12 -72°; C6-C14-O15-H39 54°; S2 on C3 equatorial; Si7 on C6 equatorial; O15 on C14 equatorial; S16 on C14 axial, 9.6

CS[C@@H]1CC[C@@H]([Si](C)(C)CC(F)F)[C@](O)(S(N)(=O)=O)C1:

1: C1-S2-C3-C4 -69°; C5-C6-Si7-C8 85°; C6-Si7-C10-C11 42°; Si7-C10-C11-F12 49°; C6-C14-O15-H39 -56°; S2 on C3 equatorial; Si7 on C6 equatorial; O15 on C14 axial; S16 on C14 equatorial, 0.0
2: C1-S2-C3-C4 62°; C5-C6-Si7-C8 -44°; C6-Si7-C10-C11 70°; Si7-C10-C11-F12 164°; C6-C14-O15-H39 -56°; S2 on C3 equatorial; Si7 on C6 equatorial; O15 on C14 axial; S16 on C14 equatorial, 3.5
3: C1-S2-C3-C4 -69°; C5-C6-Si7-C8 93°; C6-Si7-C10-C11 40°; Si7-C10-C11-F12 46°; C6-C14-O15-H39 180°; S2 on C3 equatorial; Si7 on C6 equatorial; O15 on C14 axial; S16 on C14 equatorial, 5.4
4: C1-S2-C3-C4 61°; C5-C6-Si7-C8 83°; C6-Si7-C10-C11 149°; Si7-C10-C11-F12 -68°; C6-C14-O15-H39 -56°; S2 on C3 equatorial; Si7 on C6 equatorial; O15 on C14 axial; S16 on C14 equatorial, 5.8
5: C1-S2-C3-C4 59°; C5-C6-Si7-C8 83°; C6-Si7-C10-C11 -174°; Si7-C10-C11-F12 -174°; C6-C14-O15-H39 -57°; S2 on C3 equatorial; Si7 on C6 equatorial; O15 on C14 axial; S16 on C14 equatorial, 11.2

CS[C@@H]1CC[C@H]([Si](C)(C)CC(F)F)[C@@](O)(S(N)(=O)=O)C1:

1: C1-S2-C3-C4 -168°; C5-C6-Si7-C8 -86°; C6-Si7-C10-C11 74°; Si7-C10-C11-F12 -56°; C6-C14-O15-H39 177°; S2 on C3 equatorial; Si7 on C6 axial; O15 on C14 equatorial; S16 on C14 axial; hydrogen bond O15-H···O18 2.29 Å, 0.0
2: C1-S2-C3-C4 -70°; C5-C6-Si7-C8 -81°; C6-Si7-C10-C11 58°; Si7-C10-C11-F12 60°; C6-C14-O15-H39 60°; S2 on C3 equatorial; Si7 on C6 axial; O15 on C14 equatorial; S16 on C14 axial, 4.1
3: C1-S2-C3-C4 -169°; C5-C6-Si7-C8 -86°; C6-Si7-C10-C11 141°; Si7-C10-C11-F12 60°; C6-C14-O15-H39 -88°; S2 on C3 axial; Si7 on C6 equatorial; O15 on C14 axial; S16 on C14 equatorial, 4.7
4: C1-S2-C3-C4 -167°; C5-C6-Si7-C8 32°; C6-Si7-C10-C11 -82°; Si7-C10-C11-F12 174°; C6-C14-O15-H39 178°; S2 on C3 equatorial; Si7 on C6 axial; O15 on C14 equatorial; S16 on C14 axial, 5.6
5: C1-S2-C3-C4 -73°; C5-C6-Si7-C8 49°; C6-Si7-C10-C11 -65°; Si7-C10-C11-F12 -71°; C6-C14-O15-H39 -179°, 13.8

CS[C@@H]1CC[C@@]1(Oc1nc(C(F)(F)F)co1)C(N)=O:

1: C1-S2-C3-C4 43°; C5-C6-O7-C8 -162°; C6-O7-C8-N9 -21°; N9-C10-C11-F12 61°; C5-C6-C17-N18 -97°, 0.0
2: C1-S2-C3-C4 -165°; C5-C6-O7-C8 65°; C6-O7-C8-N9 9°; N9-C10-C11-F12 -60°; C5-C6-C17-N18 -158°, 4.9
3: C1-S2-C3-C4 -93°; C5-C6-O7-C8 69°; C6-O7-C8-N9 1°; N9-C10-C11-F12 -179°; C5-C6-C17-N18 -162°, 6.9
4: C1-S2-C3-C4 177°; C5-C6-O7-C8 66°; C6-O7-C8-N9 169°; N9-C10-C11-F12 61°; C5-C6-C17-N18 -160°, 9.2
5: C1-S2-C3-C4 36°; C5-C6-O7-C8 74°; C6-O7-C8-N9 175°; N9-C10-C11-F12 60°; C5-C6-C17-N18 -164°, 9.6